Relaxed molecules: calculated positions (Å); atoms in the order of the SMILES, hydrogens last

CS/C=C\[C@@H](C=O)c1ccc(C)cc1

28
CS/C=C\[C@@H](C=O)c1ccc(C)cc1
C 1.724 3.255 2.954
S 1.106 2.236 1.602
C 1.316 0.655 2.323
C 1.499 -0.467 1.618
C 1.609 -0.499 0.125
C 2.435 -1.670 -0.364
O 2.856 -2.559 0.335
C 0.257 -0.562 -0.564
C -0.217 0.508 -1.316
C -1.466 0.443 -1.928
C -2.268 -0.687 -1.805
C -3.627 -0.750 -2.442
C -1.784 -1.760 -1.054
C -0.540 -1.702 -0.442
H 1.161 3.058 3.864
H 2.783 3.076 3.121
H 1.575 4.291 2.662
H 1.237 0.621 3.403
H 1.566 -1.411 2.141
H 2.110 0.411 -0.222
H 2.612 -1.676 -1.455
H 0.389 1.399 -1.418
H -1.819 1.285 -2.508
H -3.798 -1.719 -2.909
H -3.738 0.019 -3.204
H -4.410 -0.600 -1.699
H -2.387 -2.654 -0.952
H -0.185 -2.546 0.136

COC(=O)CC(=O)[C@@H](O)[Si](C)(C)C

29
COC(=O)CC(=O)[C@@H](O)[Si](C)(C)C
C -0.858 4.608 1.885
O -0.347 3.284 2.107
C -0.365 2.495 1.037
O -0.782 2.852 -0.044
C 0.188 1.126 1.330
C -0.717 0.057 0.725
O -1.514 -0.533 1.423
C -0.552 -0.261 -0.734
O 0.245 0.673 -1.448
Si 0.316 -1.960 -0.911
C -0.814 -3.291 -0.270
C 1.890 -1.884 0.091
C 0.694 -2.181 -2.719
H -0.787 5.106 2.845
H -1.889 4.559 1.549
H -0.258 5.120 1.138
H 0.254 0.969 2.400
H 1.176 1.072 0.870
H -1.559 -0.353 -1.158
H -0.145 1.547 -1.315
H -0.313 -4.261 -0.291
H -1.716 -3.367 -0.879
H -1.122 -3.082 0.755
H 2.464 -2.804 -0.020
H 1.680 -1.755 1.155
H 2.519 -1.056 -0.239
H -0.223 -2.209 -3.310
H 1.304 -1.357 -3.083
H 1.231 -3.115 -2.891

C=C[C@@H](Br)C[C@@H](C=C)c1ccco1

26
C=C[C@@H](Br)C[C@@H](C=C)c1ccco1
C -2.975 2.428 0.411
C -2.780 1.125 0.607
C -1.436 0.531 0.830
Br -1.406 -0.240 2.647
C -1.093 -0.545 -0.185
C 0.316 -1.136 -0.034
C 0.567 -2.148 -1.117
C 0.711 -3.452 -0.892
C 1.345 -0.057 -0.048
C 2.247 0.382 0.865
C 2.922 1.496 0.266
C 2.375 1.649 -0.962
O 1.407 0.713 -1.175
H -3.962 2.825 0.223
H -2.150 3.128 0.435
H -3.614 0.433 0.590
H -0.668 1.302 0.860
H -1.179 -0.085 -1.173
H -1.828 -1.349 -0.131
H 0.389 -1.631 0.935
H 0.613 -1.763 -2.131
H 0.876 -4.148 -1.701
H 0.672 -3.855 0.112
H 2.402 -0.034 1.845
H 3.704 2.099 0.692
H 2.549 2.333 -1.771

C=C[C@@H](F)C[C@H](C=C)SC

23
C=C[C@@H](F)C[C@H](C=C)SC
C 0.473 4.005 0.616
C 1.077 2.839 0.407
C 0.440 1.506 0.633
F -0.838 1.673 1.156
C 0.327 0.706 -0.651
C -0.278 -0.678 -0.424
C 0.584 -1.542 0.435
C 0.162 -2.150 1.544
S -0.493 -1.437 -2.065
C -1.441 -2.893 -1.599
H 0.986 4.935 0.423
H -0.540 4.048 0.986
H 2.097 2.804 0.040
H 1.005 0.940 1.379
H 1.323 0.603 -1.088
H -0.286 1.269 -1.356
H -1.266 -0.569 0.026
H 1.605 -1.680 0.092
H 0.818 -2.779 2.127
H -0.855 -2.026 1.893
H -2.400 -2.606 -1.173
H -1.612 -3.462 -2.510
H -0.888 -3.505 -0.891

SCBr

6
SCBr
S -0.900 0.310 -1.097
C 0.416 0.172 0.101
Br -0.173 0.090 1.959
H -1.387 -0.923 -0.920
H 1.018 -0.713 -0.058
H 1.026 1.063 0.015

C=C/C=C(/C(=O)C1CCC1)C(F)(F)F

25
C=C/C=C(/C(=O)C1CCC1)C(F)(F)F
C 3.948 2.380 0.729
C 2.899 2.095 -0.055
C 1.901 1.143 0.391
C 0.779 0.688 -0.202
C -0.068 -0.275 0.596
O 0.377 -0.738 1.627
C -1.435 -0.676 0.112
C -1.526 -2.062 -0.594
C -2.851 -2.303 0.158
C -2.424 -1.216 1.167
C 0.309 1.103 -1.564
F -0.084 0.043 -2.285
F -0.742 1.938 -1.498
F 1.244 1.724 -2.286
H 4.703 3.089 0.422
H 4.069 1.905 1.694
H 2.797 2.580 -1.012
H 2.069 0.724 1.377
H -1.892 0.093 -0.505
H -1.534 -2.064 -1.680
H -0.739 -2.720 -0.228
H -3.039 -3.303 0.539
H -3.704 -1.981 -0.438
H -3.181 -0.527 1.532
H -1.874 -1.639 2.005